## Computed bonds broken and formed (gas phase, 298.15 K, bond dissociation enthalpies in kJ/mol, ±1.8 kJ/mol)

CC=C(C)CC + [H][H] → CC + CC=CC; broken C-C in CC=C(C)CC 404.2, H-H in [H][H] 435.4; formed C-H in CC 422.8, C-H in CC=CC 453.3; ΔH 839.6 - 876.1 = -36.5 kJ/mol